Bond lengths and angles (calculated, gas phase, atoms numbered as in the SMILES, hydrogens last):

**FC(F)(F)CC(=S)C1CCC1**

bond: length (Å)
F1-C2: 1.336
C2-F3: 1.341
C2-F4: 1.337
C2-C5: 1.511
C5-C6: 1.513
C6=S7: 1.621
C6-C8: 1.492
C8-C9: 1.556
C9-C10: 1.544
C10-C11: 1.545
C11-C8: 1.537
C5-H12: 1.086
C5-H13: 1.092
C8-H14: 1.093
C9-H15: 1.091
C9-H16: 1.087
C10-H17: 1.086
C10-H18: 1.088
C11-H19: 1.086
C11-H20: 1.088

angle: value (degrees)
F1-C2-F3: 107.1
F1-C2-F4: 107.5
F1-C2-C5: 112.0
F3-C2-F4: 106.9
F3-C2-C5: 112.6
F4-C2-C5: 110.4
C2-C5-C6: 114.2
C5-C6-S7: 120.3
C5-C6-C8: 116.2
S7-C6-C8: 123.5
C6-C8-C9: 117.8
C6-C8-C11: 121.3
C9-C8-C11: 88.6
C8-C9-C10: 87.4

**FC(F)(F)CC=S**

bond: length (Å)
F1-C2: 1.335
C2-F3: 1.340
C2-F4: 1.335
C2-C5: 1.509
C5-C6: 1.499
C6=S7: 1.610
C5-H8: 1.092
C5-H9: 1.087
C6-H10: 1.087

angle: value (degrees)
F1-C2-F3: 107.4
F1-C2-F4: 107.6
F1-C2-C5: 111.0
F3-C2-F4: 107.3
F3-C2-C5: 111.6
F4-C2-C5: 111.8
C2-C5-C6: 112.2
C5-C6-S7: 124.4